## Proton affinities (computed, gas phase, 298.15 K, ±0.5 kcal/mol)

### CC(=O)NCCC(C)CO

| ion formed | atom | proton affinity (kcal/mol) |
| --- | --- | --- |
| CC(=[OH+])NCCC(C)CO | O | 225.5 |

### N#CC(O)(Cl)CC(F)F

| ion formed | atom | proton affinity (kcal/mol) |
| --- | --- | --- |
| [NH+]#CC(O)(Cl)CC(F)F | N | 181.4 |
| N#CC([OH2+])(Cl)CC(F)F | O | 165.1 |

### COCON=O

| ion formed | atom | proton affinity (kcal/mol) |
| --- | --- | --- |
| C[OH+]CON=O | O | 188.1 |

### CC(=O)Nc1cccc(NCC(C)(C)C)c1

| ion formed | atom | proton affinity (kcal/mol) |
| --- | --- | --- |
| CC(=O)Nc1cccc([NH2+]CC(C)(C)C)c1 | N | 227.7 |
| CC(=[OH+])Nc1cccc(NCC(C)(C)C)c1 | O | 216.5 |

### COC(=O)c1cscc1Br

| ion formed | atom | proton affinity (kcal/mol) |
| --- | --- | --- |
| COC(=[OH+])c1cscc1Br | O | 207.3 |
| C[OH+]C(=O)c1cscc1Br | O | 186.1 |

### NC(Cc1ccccc1)C(=O)NCC(F)(F)F

| ion formed | atom | proton affinity (kcal/mol) |
| --- | --- | --- |
| [NH3+]C(Cc1ccccc1)C(=O)NCC(F)(F)F | N | 221.4 |
| NC(Cc1ccccc1)C(=[OH+])NCC(F)(F)F | O | 218.3 |

### COC(=O)CC=CC(=O)CC=O

| ion formed | atom | proton affinity (kcal/mol) |
| --- | --- | --- |
| COC(=[OH+])CC=CC(=O)CC=O | O | 214.2 |
| C[OH+]C(=O)CC=CC(=O)CC=O | O | 195.8 |

### CS(=O)(=O)c1cccc(COc2ccnnn2)c1

| ion formed | atom | proton affinity (kcal/mol) |
| --- | --- | --- |
| CS(=O)(=O)c1cccc(COc2ccn[nH+]n2)c1 | N | 221.2 |
| CS(=O)(=O)c1cccc(COc2cc[nH+]nn2)c1 | N | 217.2 |
| CS(=O)(=O)c1cccc(COc2ccnn[nH+]2)c1 | N | 211.8 |
| CS(=O)(=O)c1cccc(C[OH+]c2ccnnn2)c1 | O | 175.2 |